**Enthalpies of homolysis (calculated, isolated molecules, 298.15 K, machine-learned potential, ±2 kJ/mol)**

C#CCC(C)CSC

bond: radicals formed; enthalpy of homolysis (kJ/mol)
- C-H: [C]#CCC(C)CSC + hydrogen atom, [H]; 556.6
- C-C: [C]#C + [CH2]C(C)CSC; 527.9
- C-H: C#CCC([CH2])CSC + hydrogen atom, [H]; 426.6
- C-H: C#CC[C](C)CSC + hydrogen atom, [H]; 404.4
- C-H: C#CCC(C)[CH]SC + hydrogen atom, [H]; 390.8
- C-H: C#CCC(C)CS[CH2] + hydrogen atom, [H]; 389.5
- C-H: C#C[CH]C(C)CSC + hydrogen atom, [H]; 375.2
- C-C: C#CC[CH]CSC + methyl radical, [CH3]; 371.7
- C-C: C#CC[CH]C + [CH2]SC; 342.9
- C-C: C#C[CH2] + C[CH]CSC; 321.0
- C-S: C#CCC([CH2])C + C[S]; 307.6
- C-S: C#CCC(C)C[S] + methyl radical, [CH3]; 305.6

NCCC=NC[N+](=O)[O-]

- N-H: [NH]CCC=NC[N+](=O)[O-] + hydrogen atom, [H]; 422.5
- C-H: NCC[C]=NC[N+](=O)[O-] + hydrogen atom, [H]; 409.8
- C-C: [CH2]CN + [CH]=NC[N+](=O)[O-]; 394.4
- C-H: N[CH]CC=NC[N+](=O)[O-] + hydrogen atom, [H]; 388.3
- C-H: NC[CH]C=NC[N+](=O)[O-] + hydrogen atom, [H]; 376.7
- C-N: amino radical, [NH2] + [CH2]CC=NC[N+](=O)[O-]; 366.1
- C-H: NCCC=N[CH][N+](=O)[O-] + hydrogen atom, [H]; 366.0
- C-N: [N]=CCCN + [CH2][N+](=O)[O-]; 310.4
- C-C: [CH2]N + [CH2]C=NC[N+](=O)[O-]; 307.4
- C-N: [CH2]N=CCCN + O=[N+][O-]; 202.5

CC1CNCC1(F)CN

- C-F: CC1CNC[C]1CN + fluorine atom, [F]; 483.7
- C-H: [CH2]C1CNCC1(F)CN + hydrogen atom, [H]; 424.7
- N-H: CC1CNCC1(F)C[NH] + hydrogen atom, [H]; 419.7
- C-H: C[C]1CNCC1(F)CN + hydrogen atom, [H]; 399.6
- N-H: CC1C[N]CC1(F)CN + hydrogen atom, [H]; 384.7
- C-H: CC1CNCC1(F)[CH]N + hydrogen atom, [H]; 382.8
- C-H: CC1[CH]NCC1(F)CN + hydrogen atom, [H]; 382.4
- C-H: CC1CN[CH]C1(F)CN + hydrogen atom, [H]; 370.7
- C-C: methyl radical, [CH3] + NCC1(F)[CH]CNC1; 370.1
- C-N: [CH2]C1(F)CNCC1C + amino radical, [NH2]; 360.8
- C-C: CC1CNC[C]1F + [CH2]N; 357.8

C=CCC1CNC1=O

- C-H: [CH]=CCC1CNC1=O + hydrogen atom, [H]; 467.2
- N-H: C=CCC1C[N]C1=O + hydrogen atom, [H]; 453.0
- C-H: C=[C]CC1CNC1=O + hydrogen atom, [H]; 452.5
- C-C: vinyl radical, [CH]=C + [CH2]C1CNC1=O; 419.7
- C-H: C=CCC1[CH]NC1=O + hydrogen atom, [H]; 412.4
- C-H: C=CC[C]1CNC1=O + hydrogen atom, [H]; 410.5
- C-H: C=C[CH]C1CNC1=O + hydrogen atom, [H]; 359.5
- C-C: allyl radical, [CH2]C=C + O=C1[CH]CN1; 320.5

NCS(=O)(=O)NCC=O

- N-H: NCS(=O)(=O)[N]CC=O + hydrogen atom, [H]; 440.3
- N-H: [NH]CS(=O)(=O)NCC=O + hydrogen atom, [H]; 427.0
- C-H: NCS(=O)(=O)NC[C]=O + hydrogen atom, [H]; 379.7
- C-H: N[CH]S(=O)(=O)NCC=O + hydrogen atom, [H]; 377.2
- C-N: amino radical, [NH2] + [CH2]S(=O)(=O)NCC=O; 374.3
- C-N: [NH]S(=O)(=O)CN + [CH2]C=O; 338.1
- C-H: NCS(=O)(=O)N[CH]C=O + hydrogen atom, [H]; 336.7
- C-C: [CH2]NS(=O)(=O)CN + formyl radical, [CH]=O; 327.9
- N-S: NC[S](=O)=O + [NH]CC=O; 301.6
- C-S: [CH2]N + O=CCN[S](=O)=O; 288.6

COCC(C)(C)F

- C-F: COC[C](C)C + fluorine atom, [F]; 488.0
- C-H: [CH2]C(C)(F)COC + hydrogen atom, [H]; 433.5
- C-H: [CH2]OCC(C)(C)F + hydrogen atom, [H]; 404.2
- C-H: CO[CH]C(C)(C)F + hydrogen atom, [H]; 398.9
- C-C: COC[C](C)F + methyl radical, [CH3]; 384.3
- C-O: methoxy radical, C[O] + [CH2]C(C)(C)F; 363.0
- C-C: [CH2]OC + C[C](C)F; 362.9
- C-O: methyl radical, [CH3] + CC(C)(F)C[O]; 349.1

C#CCCC(C)C(C)C

- C-H: [C]#CCCC(C)C(C)C + hydrogen atom, [H]; 556.8
- C-C: [C]#C + [CH2]CC(C)C(C)C; 524.6
- C-H: C#CCCC(C)C([CH2])C + hydrogen atom, [H]; 423.2
- C-H: C#CCCC([CH2])C(C)C + hydrogen atom, [H]; 423.1
- C-H: C#CC[CH]C(C)C(C)C + hydrogen atom, [H]; 415.2
- C-H: C#CCC[C](C)C(C)C + hydrogen atom, [H]; 406.5
- C-H: C#CCCC(C)[C](C)C + hydrogen atom, [H]; 400.3
- C-H: C#C[CH]CC(C)C(C)C + hydrogen atom, [H]; 370.0
- C-C: C#CC[CH2] + C[CH]C(C)C; 366.0
- C-C: C#CCC[CH]C(C)C + methyl radical, [CH3]; 365.6
- C-C: C#CCCC(C)[CH]C + methyl radical, [CH3]; 363.4
- C-C: C#CCC[CH]C + isopropyl radical, C[CH]C; 354.0
- C-C: C#C[CH2] + [CH2]C(C)C(C)C; 326.7

C=CC1=CC1CC(=O)O

- C-C: vinyl radical, [CH]=C + O=C(O)CC1[C]=C1; 486.9
- C-H: [CH]=CC1=CC1CC(=O)O + hydrogen atom, [H]; 471.1
- O-H: C=CC1=CC1CC([O])=O + hydrogen atom, [H]; 457.7
- C-O: C=CC1=CC1C[C]=O + hydroxyl radical, [OH]; 456.9
- C-H: C=CC1=[C]C1CC(=O)O + hydrogen atom, [H]; 453.3
- C-H: C=[C]C1=CC1CC(=O)O + hydrogen atom, [H]; 425.7
- C-H: C=CC1=C[C]1CC(=O)O + hydrogen atom, [H]; 413.0
- C-H: C=CC1=CC1[CH]C(=O)O + hydrogen atom, [H]; 377.9
- C-C: [CH2]C1C=C1C=C + O=[C]O; 375.6
- C-C: C=CC1=C[CH]1 + [CH2]C(=O)O; 358.0